## Calculated bonds broken and formed (gas phase, 298.15 K, bond dissociation enthalpies in kcal/mol, from a machine-learned potential, ±0.5 kcal/mol)

O=C(CCO)CC(=O)C(F)F + C → CO + CCC(=O)CC(=O)C(F)F
Broken: O-C in O=C(CCO)CC(=O)C(F)F 95.7, C-H in C 104.7
Formed: O-C in CO 91.8, C-H in CCC(=O)CC(=O)C(F)F 102.0
ΔH = 200.4 - 193.8 = 6.6 kcal/mol

O=C(CF)CC(=O)CF + Br → FCBr + O=CCC(=O)CF
Broken: C-C in O=C(CF)CC(=O)CF 83.9, Br-H in Br 87.2
Formed: C-Br in FCBr 69.8, C-H in O=CCC(=O)CF 89.6
ΔH = 171.1 - 159.4 = 11.7 kcal/mol

O=C(CO)CC(=O)C1CO1 + Br → O=C(Br)CC(=O)CO + C1CO1
Broken: C-C in O=C(CO)CC(=O)C1CO1 90.8, Br-H in Br 87.2
Formed: C-Br in O=C(Br)CC(=O)CO 67.9, C-H in C1CO1 103.9
ΔH = 178.0 - 171.8 = 6.2 kcal/mol